**Bonds broken and formed (computed, isolated molecules, 298.15 K, bond dissociation enthalpies in kcal/mol, from a machine-learned potential, ±0.5 kcal/mol)**

CSc1cnccc1C + F -> CF + CSc1cccnc1
Broken: C-C in CSc1cnccc1C 102.4, F-H in F 136.3
Formed: C-F in CF 110.3, C-H in CSc1cccnc1 111.6
ΔH = 238.7 - 221.9 = 16.8 kcal/mol

CSc1cnccc1C#N + ClCl -> Cl + N#Cc1ccncc1SCCl
Broken: H-C in CSc1cnccc1C#N 95.6, Cl-Cl in ClCl 57.8
Formed: H-Cl in Cl 103.0, C-Cl in N#Cc1ccncc1SCCl 76.8
ΔH = 153.4 - 179.8 = -26.4 kcal/mol

CSc1cnccc1F + F -> Fc1ccncc1F + CS
Broken: C-S in CSc1cnccc1F 87.7, F-H in F 136.3
Formed: C-F in Fc1ccncc1F 123.5, S-H in CS 86.1
ΔH = 224.0 - 209.6 = 14.4 kcal/mol